**Isomers (calculated, isolated molecules, 298.15 K)**

C10H9F3O2 (±0.2 kcal/mol)

isomer	enthalpy above the lowest of these (kcal/mol)
C=C(CO/C=C/C(F)(F)F)c1ccco1	0.0
C=C(CO/C=C\C(F)(F)F)c1ccco1	2.2

C6H11NO (±0.18 kcal/mol)

isomer	enthalpy above the lowest of these (kcal/mol)
CC/C=N\CC(C)=O	3.4
CC/C=N/CC(C)=O	0.0

C9H11F3N4O3 (±0.8 kcal/mol)

isomer	enthalpy above the lowest of these (kcal/mol)
CONCNc1cc(/C=N/O)ncc1OC(F)(F)F	72.5
FC(F)(F)Oc1nnncc1OC[C@H]1CCOCN1	57.1
O=C(N[C@H]1CCNC[C@H]1OC(F)(F)F)c1nnco1	0.0